Proton affinities of N#CCC1=CCCC1 (calculated, gas phase, 298.15 K, ±1.9 kJ/mol):

ion formed,atom,proton affinity (kJ/mol)
[NH+]#CCC1=CCCC1,N,802.3